Reaction energies, calculated (gas phase, 298.15 K, machine-learned potential, ±3 kJ/mol)

reaction                                                                    heat of reaction (kJ/mol)  ΔG (kJ/mol)
C=COC(CCl)CCO = C=COC(C=C)CCl + water, O                                    43                         -3
C=CC(CCl)OC(C)Br = C=COC(C=C)CCl + hydrogen bromide, Br                     85                         41
C=COC(CCl)C(Br)CBr = C=COC(C=C)CCl + bromine, BrBr                          119                        69
C=CC(CCl)OC1CC=CCC1 = C=COC(C=C)CCl + 1,3-butadiene, C=CC=C                 162                        102
C=CC(CCl)OCCO = C=COC(C=C)CCl + water, O                                    29                         -14
C=COC(CC)CCl = C=COC(C=C)CCl + hydrogen, [H][H]                             131                        94
ethylene, C=C + C=COC(C)CCl = C=COC(C=C)CCl + methane, C                    -12                        -9
C=CCOC=C + chloroethane, CCCl = C=COC(C=C)CCl + methane, C                  -17                        -8
C=COC(CF)C(Br)CBr = C=COC(C=C)CF + bromine, BrBr                            117                        72
C=CC(CF)OC1CC=CCC1 = C=COC(C=C)CF + 1,3-butadiene, C=CC=C                   158                        100
C=CC(CF)OCCBr = C=COC(C=C)CF + hydrogen bromide, Br                         51                         10
C=COC(CF)CCCl = C=COC(C=C)CF + hydrogen chloride, Cl                        67                         22
ethylene, C=C + C=COC(C)CF = C=COC(C=C)CF + methane, C                      -16                        -12
C=COC(CF)C1CC=CCC1 = C=COC(C=C)CF + 1,3-butadiene, C=CC=C                   166                        104
C=COC(Cl)(C=C)CF + hydrogen chloride, Cl = C=COC(C=C)CF + chlorine, ClCl    127                        126
C=COC(CC)CF = C=COC(C=C)CF + hydrogen, [H][H]                               128                        91
C=COC(C=C)C(Cl)OC + hydrogen chloride, Cl = C=COC(C=C)COC + chlorine, ClCl  139                        136
C=CC(COC)OC(C)O = C=COC(C=C)COC + water, O                                  77                         30
C=COC(CC)COC = C=COC(C=C)COC + hydrogen, [H][H]                             130                        93
C=COC(COC)C(C)Cl = C=COC(C=C)COC + hydrogen chloride, Cl                    70                         28
C=COC(C)C=C + dimethyl ether, COC = C=COC(C=C)COC + methane, C              -17                        -11
C=COC(COC)C(C)Br = C=COC(C=C)COC + hydrogen bromide, Br                     81                         34
C=COC(CCCl)COC = C=COC(C=C)COC + hydrogen chloride, Cl                      65                         20
C=COC(COC)C(Br)CBr = C=COC(C=C)COC + bromine, BrBr                          121                        71